**Reaction enthalpies from bond strengths (calculated, gas phase, 298.15 K, bond dissociation enthalpies in kcal/mol, ±0.5 kcal/mol)**

C#CCCC(O)S(C)(=O)=O + hydrogen chloride, Cl -> chloroacetylene, C#CCl + CCC(O)S(C)(=O)=O
Broken: C-C in C#CCCC(O)S(C)(=O)=O 125.4, Cl-H in hydrogen chloride, Cl 103.0
Formed: C-Cl in chloroacetylene, C#CCl 109.6, C-H in CCC(O)S(C)(=O)=O 101.9
ΔH = 228.4 - 211.5 = 16.9 kcal/mol

C=Cc1nc(SC)cs1 + hydrogen chloride, Cl -> chloromethane, CCl + C=Cc1nc(S)cs1
Broken: C-S in C=Cc1nc(SC)cs1 67.0, Cl-H in hydrogen chloride, Cl 103.0
Formed: C-Cl in chloromethane, CCl 83.6, S-H in C=Cc1nc(S)cs1 79.8
ΔH = 170.0 - 163.4 = 6.6 kcal/mol

CC(C)CCCBr + chlorine, ClCl -> CC(C)CCC(Cl)Br + hydrogen chloride, Cl
Broken: C-H in CC(C)CCCBr 98.5, Cl-Cl in chlorine, ClCl 57.8
Formed: C-Cl in CC(C)CCC(Cl)Br 80.3, H-Cl in hydrogen chloride, Cl 103.0
ΔH = 156.3 - 183.3 = -27.0 kcal/mol

Nc1cc2ccc(C3CC3)cc2o1 + ammonia, N -> Nc1ccc2cc(N)oc2c1 + cyclopropane, C1CC1
Broken: C-C in Nc1cc2ccc(C3CC3)cc2o1 112.5, N-H in ammonia, N 107.2
Formed: C-N in Nc1ccc2cc(N)oc2c1 102.9, C-H in cyclopropane, C1CC1 108.7
ΔH = 219.7 - 211.6 = 8.1 kcal/mol

C=Cc1cccc(C(=O)OC)c1 + methane, C -> CC=Cc1cccc(C(=O)OC)c1 + hydrogen, [H][H]
Broken: C-H in C=Cc1cccc(C(=O)OC)c1 110.9, C-H in methane, C 104.7
Formed: C-C in CC=Cc1cccc(C(=O)OC)c1 101.7, H-H in hydrogen, [H][H] 104.1
ΔH = 215.6 - 205.8 = 9.8 kcal/mol

CCNC(=O)CN + chlorine, ClCl -> NCC(=O)Cl + CCNCl
Broken: C-N in CCNC(=O)CN 97.5, Cl-Cl in chlorine, ClCl 57.8
Formed: C-Cl in NCC(=O)Cl 84.4, N-Cl in CCNCl 59.7
ΔH = 155.3 - 144.1 = 11.2 kcal/mol